Computed geometry (isolated molecules, Å, at the energy minimum)

19
C6H3N7OS2
C -1.3188 -0.1518 1.2769
S -0.4259 2.4005 -2.7639
C 0.9637 1.4261 -2.9413
N -2.1427 -0.2713 2.3258
C 0.7907 -0.9098 0.3537
N 0.0663 3.3093 -4.0827
O 0.3951 -2.4866 3.3270
N -0.6883 0.6809 -0.7260
N -1.4879 -1.1597 3.0998
H 1.2101 -2.6907 2.8632
C -0.1499 -0.9635 1.3889
N 1.1596 2.8825 -4.5837
C -0.3195 -1.6019 2.6139
H -1.8960 -1.4376 3.9769
H 1.7174 -1.4678 0.3476
S 1.5365 0.0390 -2.0641
N -1.5684 0.6653 0.2250
N 1.7054 1.8063 -3.9562
C 0.4526 -0.0691 -0.6809

Structure: Oc1[nH]nc2nnc(Sc3nnns3)cc12

14
C4H3F3N2O2
C -1.1994 -0.0778 0.0055
C 1.7490 -0.2899 -1.1390
O -1.8460 -0.3916 -1.1265
C 0.0840 -0.2845 0.4574
F 2.3241 0.8032 -0.6581
H -1.1947 -0.5969 -1.8036
O 1.0783 -0.9903 -0.2031
H 0.9505 0.3021 2.4358
F 2.6733 -1.0742 -1.6508
C 0.1236 0.2691 1.7485
N -1.8368 0.5653 0.9971
H -2.7894 0.8787 0.9943
N -1.0508 0.7840 2.0794
F 0.9342 0.1028 -2.1368

Structure: Oc1[nH]ncc1OC(F)(F)F

27
C11H8N6OS
H 3.7744 1.6095 2.7500
C -4.7652 0.3065 -0.2098
N 5.8550 0.0684 0.9374
H 7.6241 0.7162 1.9560
C 3.4250 -0.0309 0.5540
N -1.2327 -1.3090 -1.7910
C -1.2237 -0.4936 -0.7447
C 6.5515 0.7418 1.8862
H -4.6676 1.0632 0.5554
C -3.5129 -0.2601 -0.7178
C 1.1452 -0.6756 -0.5961
H -5.7761 0.0493 -2.1528
N 4.5729 1.2031 2.2959
C 4.6006 0.3824 1.2246
N 1.1365 -1.5036 -1.6511
H -6.6030 1.2104 -1.0049
C -0.0478 -1.7738 -2.1882
C 2.3911 -0.3440 0.0134
S -6.0673 -0.9357 0.0891
H -0.0498 -2.4395 -3.0396
H -3.5791 -0.9866 -1.5289
C -5.9261 0.3790 -1.1338
H -0.9707 0.9335 1.1042
N 5.8195 1.4460 2.7356
N -2.3920 0.0827 -0.2103
C -0.0403 -0.1344 -0.0946
O -0.0415 0.6948 0.9616

Structure: Oc1c(C#Cc2ncn[nH]2)ncnc1/N=C/[C@H]1CS1

27
C11H8N6OS
C -3.3437 -0.3655 1.7831
C -0.4769 0.3110 -0.1377
O -1.1181 0.3472 -1.3129
H -4.8836 -0.5453 3.9570
C -3.0156 -1.1809 2.9668
S -4.0431 -2.6866 3.0724
C 0.7929 0.2828 2.1993
N 2.7933 0.7672 -4.6826
C 1.6962 0.4650 -1.2560
H -2.0639 0.3767 -1.1021
H 5.0972 0.4956 -2.5359
N 4.5166 0.5908 -3.3499
H -1.9792 -1.3037 3.2302
N -0.5414 0.2119 2.2463
C -4.0181 -1.1854 4.0646
C 2.3438 0.5472 -2.2728
C 3.1691 0.6356 -3.4191
H -3.6380 -1.2937 5.0694
H -4.4107 -0.2801 1.5840
N 5.0551 0.6921 -4.5772
H 1.3071 0.2853 3.1503
H 4.0548 0.8961 -6.4087
N 1.5516 0.3511 1.1158
C 3.9786 0.7963 -5.3408
C 0.9136 0.3709 -0.0676
N -2.5655 0.2072 0.9470
C -1.1720 0.2113 1.0770

Structure: Oc1c(C#Cc2ncn[nH]2)ncnc1/N=C\[C@H]1CS1